**Isomers of C9H18N2S (computed, gas phase, 298.15 K, from a machine-learned potential, ±0.9 kJ/mol)**

isomer: relative enthalpy (kJ/mol)
- C[C@H](N)C[C@@]12C[C@]1(CN)CCS2: 0
- C[C@H](N)C[C@]12C[C@@]1(CN)CCS2: 9